Reaction enthalpies from bond strengths (computed, isolated molecules, 298.15 K, bond dissociation enthalpies in kJ/mol, ±2 kJ/mol)

CCCNC(=O)C(N)N + OO (hydrogen peroxide) -> NO (hydroxylamine) + CCCNC(=O)C(N)O: ΔH -106.5 kJ/mol
  broken: N-C in CCCNC(=O)C(N)N 330.0, O-O in OO (hydrogen peroxide) 209.5
  formed: N-O in NO (hydroxylamine) 265.9, C-O in CCCNC(=O)C(N)O 380.1